# Computed conformers (gas phase, atoms numbered as in the SMILES, hydrogens last, machine-learned potential, ±0.1 kcal/mol)

## C[C@@H]([C@H]1CCSCS1)n1nncc1S(N)(=O)=O

conformer  shape                                                                                                   energy above the lowest (kcal/mol)
1          C1-C2-C3-C4 178°; C1-C2-N9-N10 -67°; C12-C13-S14-N15 117°; C13-S14-N15-H30 -95°; C2 on C3 equatorial    0.00
2          C1-C2-C3-C4 170°; C1-C2-N9-N10 -76°; C12-C13-S14-N15 -2°; C13-S14-N15-H30 113°; C2 on C3 axial          0.45
3          C1-C2-C3-C4 178°; C1-C2-N9-N10 -69°; C12-C13-S14-N15 3°; C13-S14-N15-H30 71°; C2 on C3 equatorial       1.41
4          C1-C2-C3-C4 178°; C1-C2-N9-N10 128°; C12-C13-S14-N15 -101°; C13-S14-N15-H30 -129°; C2 on C3 equatorial  2.02

## C[C@@H]([C@H]1CCc2[nH]cnc21)n1cnnc1

conformer  shape                                 energy above the lowest (kcal/mol)
1          C1-C2-C3-C4 72°; C1-C2-N11-C12 158°   0.00
2          C1-C2-C3-C4 66°; C1-C2-N11-C12 158°   1.55
3          C1-C2-C3-C4 178°; C1-C2-N11-C12 125°  1.95
4          C1-C2-C3-C4 -77°; C1-C2-N11-C12 109°  2.76

## C[C@@H]([C@@H]1CCc2nccnc21)N1CCc2nnsc2C1

conformer  shape                                  energy above the lowest (kcal/mol)
1          C1-C2-C3-C4 -174°; C1-C2-N12-C13 -39°  0.00
2          C1-C2-C3-C4 -176°; C1-C2-N12-C13 85°   0.72
3          C1-C2-C3-C4 -78°; C1-C2-N12-C13 68°    0.73
4          C1-C2-C3-C4 -174°; C1-C2-N12-C13 89°   0.74
5          C1-C2-C3-C4 45°; C1-C2-N12-C13 -76°    1.36

## C[C@@H]([C@@H]1CCc2ncnnc2C1)[C@@H]1CC[C@@H](CO)N1

conformer  shape                                                                                                                energy above the lowest (kcal/mol)
1          C1-C2-C3-C4 55°; C1-C2-C13-C14 -179°; C15-C16-C17-O18 68°; C16-C17-O18-H40 48°; hydrogen bond O18-H···N19 2.20 Å     0.00
2          C1-C2-C3-C4 -156°; C1-C2-C13-C14 178°; C15-C16-C17-O18 175°; C16-C17-O18-H40 -46°; hydrogen bond O18-H···N19 2.26 Å  1.12
3          C1-C2-C3-C4 54°; C1-C2-C13-C14 176°; C15-C16-C17-O18 174°; C16-C17-O18-H40 68°                                       1.62
4          C1-C2-C3-C4 35°; C1-C2-C13-C14 -79°; C15-C16-C17-O18 67°; C16-C17-O18-H40 48°; hydrogen bond O18-H···N19 2.20 Å      1.77
5          C1-C2-C3-C4 -178°; C1-C2-C13-C14 61°; C15-C16-C17-O18 -59°; C16-C17-O18-H40 -177°                                    3.59

## C[C@@H]([C@@H]1CCc2ncnnc2C1)[C@@H]1CC[C@H](CO)N1

conformer  shape                                                                                                                energy above the lowest (kcal/mol)
1          C1-C2-C3-C4 53°; C1-C2-C13-C14 176°; C15-C16-C17-O18 -60°; C16-C17-O18-H40 -45°; hydrogen bond O18-H···N19 2.23 Å    0.00
2          C1-C2-C3-C4 52°; C1-C2-C13-C14 176°; C15-C16-C17-O18 -166°; C16-C17-O18-H40 47°; hydrogen bond O18-H···N19 2.21 Å    0.34
3          C1-C2-C3-C4 -155°; C1-C2-C13-C14 175°; C15-C16-C17-O18 -60°; C16-C17-O18-H40 -45°; hydrogen bond O18-H···N19 2.23 Å  1.36
4          C1-C2-C3-C4 40°; C1-C2-C13-C14 57°; C15-C16-C17-O18 -60°; C16-C17-O18-H40 -47°; hydrogen bond O18-H···N19 2.26 Å     1.61
5          C1-C2-C3-C4 67°; C1-C2-C13-C14 174°; C15-C16-C17-O18 -60°; C16-C17-O18-H40 -43°; hydrogen bond O18-H···N19 2.24 Å    2.94

## C[C@@H]([C@@H]1CCc2ncnnc2C1)[C@H]1CC[C@@H](CO)N1

conformer  shape                                                                                                              energy above the lowest (kcal/mol)
1          C1-C2-C3-C4 55°; C1-C2-C13-C14 61°; C15-C16-C17-O18 -179°; C16-C17-O18-H40 -39°                                    0.00
2          C1-C2-C3-C4 -78°; C1-C2-C13-C14 46°; C15-C16-C17-O18 167°; C16-C17-O18-H40 -45°; hydrogen bond O18-H···N19 2.20 Å  0.47
3          C1-C2-C3-C4 -156°; C1-C2-C13-C14 55°; C15-C16-C17-O18 -178°; C16-C17-O18-H40 -44°                                  1.15
4          C1-C2-C3-C4 -62°; C1-C2-C13-C14 -68°; C15-C16-C17-O18 179°; C16-C17-O18-H40 -38°                                   1.55
5          C1-C2-C3-C4 55°; C1-C2-C13-C14 60°; C15-C16-C17-O18 -60°; C16-C17-O18-H40 -176°                                    2.01